Relaxed molecules: calculated positions (Å); atoms in the order of the SMILES, hydrogens last

COc1ccc(-c2cc(-c3cccs3)on2)cc1

Aromatic bonds: C3:C4, C3:C18, C4:C5, C5:C6, C6:C17, C7:C8, C7:N16, C8:C9, C9:O15, C10:C11, C10:S14, C11:C12, C12:C13, C13:S14, O15:N16, C17:C18

Angles: C1–O2–C3 117°, O2–C3–C4 125°, O2–C3–C18 116°, C4–C3–C18 120°, C3–C4–C5 120°, C4–C5–C6 121°, C5–C6–C7 121°, C5–C6–C17 119°, C7–C6–C17 121°, C6–C7–C8 128°, C6–C7–N16 121°, C8–C7–N16 111°, C7–C8–C9 104°, C8–C9–C10 133°, C8–C9–O15 110°, C10–C9–O15 117°, C9–C10–C11 128°, C9–C10–S14 121°, C11–C10–S14 111°, C10–C11–C12 112°, C11–C12–C13 112°, C12–C13–S14 112°, C10–S14–C13 92°, C9–O15–N16 109°, C7–N16–O15 106°, C6–C17–C18 121°, C3–C18–C17 120°

29
COc1ccc(-c2cc(-c3cccs3)on2)cc1
C 2.146 -0.581 5.634
O 2.691 -0.731 4.336
C 1.861 -0.503 3.288
C 0.520 -0.139 3.407
C -0.241 0.069 2.262
C 0.313 -0.081 0.994
C -0.495 0.139 -0.210
C -0.099 0.019 -1.573
C -1.222 0.330 -2.270
C -1.526 0.411 -3.680
C -2.725 0.740 -4.260
C -2.665 0.720 -5.676
C -1.428 0.375 -6.142
S -0.327 0.075 -4.867
O -2.225 0.617 -1.420
N -1.757 0.493 -0.113
C 1.659 -0.445 0.891
C 2.427 -0.655 2.021
H 1.328 -1.283 5.802
H 2.956 -0.797 6.322
H 1.792 0.437 5.797
H 0.060 -0.015 4.375
H -1.280 0.350 2.353
H 0.861 -0.254 -1.971
H -3.602 0.986 -3.682
H -3.500 0.948 -6.321
H -1.103 0.281 -7.164
H 2.115 -0.567 -0.083
H 3.468 -0.936 1.950

CS/C=C\C=C\S(C)(=O)=O

Double bonds: C3=C4, C5=C6, S7=O9, S7=O10

Angles: C1–S2–C3 100°, S2–C3–C4 125°, C3–C4–C5 124°, C4–C5–C6 123°, C5–C6–S7 120°, C6–S7–C8 104°, C6–S7–O9 108°, C6–S7–O10 109°, C8–S7–O9 107°, C8–S7–O10 108°, O9–S7–O10 121°

20
CS/C=C\C=C\S(C)(=O)=O
C -0.732 -2.148 -3.834
S -0.877 -1.022 -2.435
C 0.755 -1.094 -1.837
C 1.151 -0.653 -0.626
C 0.249 -0.128 0.373
C 0.659 0.392 1.538
S -0.504 0.913 2.735
C -0.319 2.670 2.756
O -0.068 0.419 4.009
O -1.821 0.619 2.252
H -0.529 -3.161 -3.498
H 0.042 -1.809 -4.518
H -1.691 -2.126 -4.346
H 1.486 -1.490 -2.530
H 2.205 -0.694 -0.388
H -0.818 -0.171 0.186
H 1.697 0.465 1.836
H -0.981 3.029 3.542
H -0.614 3.071 1.792
H 0.712 2.917 2.994